## Calculated electron affinities of radicals (gas phase, 298.15 K, ±2 kJ/mol)

radical	anion	electron affinity (kJ/mol)
COC[N]CS(C)(=O)=O	COC[N-]CS(C)(=O)=O	208.7
COCN[CH]S(C)(=O)=O	COCN[CH-]S(C)(=O)=O	165.2
[CH2]S(=O)(=O)CNCOC	[CH2-]S(=O)(=O)CNCOC	238.3